**Computed electron affinities of radicals (gas phase, 298.15 K, from a machine-learned potential, ±0.4 kcal/mol)**

radical	anion	electron affinity (kcal/mol)
[NH]CP	[NH-]CP	23.4
NC(=O)[CH]P	NC(=O)[CH-]P	45.3
NC(=O)[CH]PC=O	NC(=O)[CH-]PC=O	55.1
NC(=O)P[CH]C(=O)O	NC(=O)P[CH-]C(=O)O	58.0
N#Cc1ccc(PCC[O])cc1	N#Cc1ccc(PCC[O-])cc1	61.3
[NH]C(=O)CP	[NH-]C(=O)CP	70.6
[NH]C(=O)CPC=O	[NH-]C(=O)CPC=O	75.9
NC(=O)PCC([O])=O	NC(=O)PCC(=O)[O-]	97.1